Proton affinities, computed (gas phase, 298.15 K, machine-learned potential, ±2 kJ/mol)

NC(=O)CC=Cc1cccc(C=O)c1:

ion formed	atom	proton affinity (kJ/mol)
NC(=O)CC=Cc1cccc(C=[OH+])c1	O	910
NC(=[OH+])CC=Cc1cccc(C=O)c1	O	891

O=C(CO)Nc1cccc(-c2ccccc2)c1:

ion formed	atom	proton affinity (kJ/mol)
OCC(=[OH+])Nc1cccc(-c2ccccc2)c1	O	904

O=C(Nc1ccccc1)NC1CCCc2ccccc2CC1:

ion formed	atom	proton affinity (kJ/mol)
[OH+]=C(Nc1ccccc1)NC1CCCc2ccccc2CC1	O	962

C=CCC(=O)C(=O)c1ccc(Cl)cc1:

ion formed	atom	proton affinity (kJ/mol)
C=CCC(=O)C(=[OH+])c1ccc(Cl)cc1	O	842
C=CCC(=[OH+])C(=O)c1ccc(Cl)cc1	O	813

N#Cc1ccc(N2C=CNC=C2)cc1:

ion formed	atom	proton affinity (kJ/mol)
N#Cc1ccc([NH+]2C=CNC=C2)cc1	N	893
[NH+]#Cc1ccc(N2C=CNC=C2)cc1	N	892
N#Cc1ccc(N2C=C[NH2+]C=C2)cc1	N	885

CCc1cccc2cc(S)[nH]c12:

ion formed	atom	proton affinity (kJ/mol)
CCc1cccc2cc([SH2+])[nH]c12	S	777